# Vibrations, calculated (gas phase, harmonic)

## CCN[C@H]1[C@H]2S[C@@](N)(OC)S[C@H]2SC[C@@H]1[N+](=O)[O-], C9H17N3O3S3

Harmonic vibrations (cm^-1): 32, 50, 57, 63, 72, 78, 105, 134, 156, 165, 183, 200, 217, 233, 257, 262, 265, 291, 301, 319, 330, 368, 417, 426, 437, 494, 508, 534, 572, 588, 623, 657, 690, 745, 752, 776, 783, 809, 825, 826, 834, 882, 930, 961, 1010, 1013, 1046, 1066, 1080, 1104, 1136, 1142, 1155, 1170, 1178, 1186, 1196, 1205, 1232, 1236, 1251, 1266, 1274, 1299, 1310, 1323, 1341, 1359, 1393, 1404, 1413, 1430, 1474, 1475, 1494, 1499, 1506, 1510, 1517, 1524, 1617, 1640, 2979, 3033, 3041, 3042, 3051, 3058, 3059, 3061, 3113, 3116, 3119, 3126, 3136, 3160, 3482, 3489, 3580
Zero-point energy: 732 kJ/mol
Entropy at 298.15 K (vibrations below 60 cm^-1 counted as 60): 601.9 J/(mol K)
Rotational constants (GHz): 0.482, 0.244, 0.192

## CCN[C@H]1[C@@H]2S[C@](N)(OC)S[C@H]2SC[C@H]1[N+](=O)[O-], C9H17N3O3S3

Harmonic vibrations (cm^-1): 15, 42, 45, 55, 87, 103, 107, 137, 142, 162, 193, 221, 226, 245, 254, 289, 302, 326, 331, 342, 355, 376, 389, 413, 426, 438, 445, 490, 527, 601, 636, 658, 706, 716, 742, 781, 800, 807, 844, 874, 884, 898, 911, 918, 935, 1013, 1031, 1049, 1088, 1091, 1104, 1131, 1162, 1167, 1181, 1186, 1195, 1214, 1224, 1228, 1245, 1265, 1282, 1312, 1333, 1333, 1352, 1374, 1378, 1399, 1404, 1420, 1461, 1472, 1496, 1497, 1500, 1503, 1515, 1518, 1612, 1639, 3002, 3023, 3036, 3037, 3044, 3055, 3084, 3093, 3108, 3111, 3124, 3128, 3134, 3160, 3501, 3571, 3604
Zero-point energy: 732 kJ/mol
Entropy at 298.15 K (vibrations below 60 cm^-1 counted as 60): 596.1 J/(mol K)
Rotational constants (GHz): 0.478, 0.244, 0.189

## CC(=O)OCC(=O)[C@H](O)CCl, C6H9ClO4

Harmonic vibrations (cm^-1): 27, 48, 63, 85, 106, 123, 161, 223, 246, 302, 324, 365, 413, 440, 538, 552, 602, 610, 704, 775, 851, 863, 882, 988, 1018, 1056, 1072, 1105, 1139, 1170, 1211, 1249, 1280, 1290, 1302, 1375, 1398, 1412, 1424, 1461, 1480, 1481, 1488, 1790, 1802, 3050, 3068, 3093, 3101, 3146, 3148, 3174, 3184, 3795
Zero-point energy: 401 kJ/mol
Entropy at 298.15 K (vibrations below 60 cm^-1 counted as 60): 466.8 J/(mol K)
Rotational constants (GHz): 2.009, 0.461, 0.427

## C=CCOC(=O)NCO, C5H9NO3

Harmonic vibrations (cm^-1): 54, 56, 92, 115, 126, 235, 314, 354, 379, 471, 482, 504, 592, 692, 718, 802, 892, 945, 954, 988, 1017, 1030, 1072, 1088, 1160, 1195, 1260, 1308, 1311, 1326, 1396, 1414, 1445, 1463, 1492, 1508, 1541, 1696, 1772, 3080, 3080, 3143, 3146, 3153, 3184, 3240, 3650, 3803
Zero-point energy: 387 kJ/mol
Entropy at 298.15 K (vibrations below 60 cm^-1 counted as 60): 411.1 J/(mol K)
Rotational constants (GHz): 5.410, 0.710, 0.691

## O=C(Nc1ccc2cccnc2c1)[C@H]1OC[C@H]2COC[C@H](O)[C@@H]21, C17H18N2O4

Harmonic vibrations (cm^-1): 15, 26, 39, 56, 86, 124, 134, 152, 178, 184, 195, 216, 276, 287, 308, 359, 388, 395, 402, 407, 414, 446, 476, 480, 490, 536, 547, 564, 595, 621, 648, 670, 688, 707, 738, 768, 780, 784, 797, 831, 859, 866, 888, 894, 904, 939, 955, 966, 969, 972, 987, 990, 1000, 1018, 1031, 1048, 1073, 1106, 1114, 1126, 1137, 1151, 1162, 1175, 1187, 1194, 1217, 1226, 1234, 1260, 1262, 1269, 1277, 1301, 1312, 1326, 1331, 1346, 1351, 1358, 1369, 1386, 1390, 1403, 1413, 1422, 1430, 1435, 1469, 1478, 1495, 1509, 1530, 1546, 1577, 1623, 1644, 1673, 1748, 2988, 2996, 3008, 3010, 3046, 3069, 3098, 3112, 3118, 3122, 3161, 3178, 3180, 3185, 3209, 3249, 3573, 3806
Zero-point energy: 881 kJ/mol
Entropy at 298.15 K (vibrations below 60 cm^-1 counted as 60): 579.8 J/(mol K)
Rotational constants (GHz): 0.798, 0.100, 0.094

## C[Si](C)(C)[C@H]1CO[C@@H](/C=N/O)C1, C8H17NO2Si

Harmonic vibrations (cm^-1): 26, 43, 66, 76, 112, 145, 160, 162, 173, 187, 191, 201, 210, 255, 281, 322, 400, 405, 447, 482, 542, 634, 676, 694, 701, 703, 748, 765, 802, 862, 862, 882, 894, 924, 940, 953, 980, 1005, 1071, 1076, 1122, 1160, 1197, 1224, 1264, 1272, 1284, 1290, 1290, 1297, 1334, 1337, 1368, 1391, 1454, 1459, 1460, 1460, 1471, 1472, 1477, 1492, 1531, 1706, 3003, 3014, 3025, 3026, 3028, 3034, 3043, 3090, 3107, 3108, 3109, 3110, 3111, 3113, 3117, 3124, 3846
Zero-point energy: 639 kJ/mol
Entropy at 298.15 K (vibrations below 60 cm^-1 counted as 60): 524.6 J/(mol K)
Rotational constants (GHz): 1.745, 0.340, 0.320